Computed reaction thermochemistry (isolated molecules, 298.15 K, ±0.7 kcal/mol)

reaction	type	reaction enthalpy (kcal/mol)
CC(=O)OC(C)c1ccc([N+](=O)[O-])cc1 + methane, C → ethane, CC + CC(=O)OCc1ccc([N+](=O)[O-])cc1	exchange of groups with methane	6.6
CC(=O)OC(C)c1ccc([N+](=O)[O-])cc1 + chlorine, ClCl → CC(=O)OC(C)c1ccc([N+](=O)[O-])cc1Cl + hydrogen chloride, Cl	chlorination of the aromatic ring	-28.0
CC(=O)OC(C)c1ccco1 + methane, C → ethane, CC + CC(=O)OCc1ccco1	exchange of groups with methane	6.2
CC(=O)OC(C)c1ccco1 + methane, C → ethyl acetate, CCOC(C)=O + 2-methylfuran, Cc1ccco1	exchange of groups with methane	3.5
CC(=O)OC(C)c1cccs1 + water, O → acetic acid, CC(=O)O + CC(O)c1cccs1	hydrolysis of the C(=O)-O bond	4.1
CC(=O)OC(C)c1cccs1 + methane, C → ethane, CC + CC(=O)OCc1cccs1	exchange of groups with methane	6.5
CC(=O)OC(C)c1ccncc1 + chlorine, ClCl → CC(OC(=O)CCl)c1ccncc1 + hydrogen chloride, Cl	chlorination of a saturated carbon	-23.0
CC(=O)OC(C)c1ccncc1 + chlorine, ClCl → CC(=O)OC(C)(Cl)c1ccncc1 + hydrogen chloride, Cl	chlorination of a saturated carbon	-27.1
CC(=O)OC(CBr)CCO → CC(=O)OC(CBr)CC=O + hydrogen, [H][H]	loss of hydrogen from the alcohol	19.1
CC(=O)OC(CBr)CCO + chlorine, ClCl → CC(=O)OC(CBr)C(Cl)CO + hydrogen chloride, Cl	chlorination of a saturated carbon	-29.9
CC(=O)OC(CC#N)C(=O)O + methanol, CO → COC(=O)C(CC#N)OC(C)=O + water, O	esterification with methanol	-6.1
CC(=O)OC(CC#N)C(=O)O + water, O → CC(=O)OC(CC(N)=O)C(=O)O	addition of water to the C≡N bond	-20.4
CC(=O)OC(CC#N)C1CC1 + water, O → acetic acid, CC(=O)O + N#CCC(O)C1CC1	hydrolysis of the C(=O)-O bond	2.9
CC(=O)OC(CC#N)C1CC1 + hydrogen, [H][H] → CC(=O)OC(CC#N)C(C)C	opening of the three-membered ring with hydrogen	-37.4
CC(=O)OC(CC#N)CS(C)(=O)=O + water, O → acetic acid, CC(=O)O + CS(=O)(=O)CC(O)CC#N	hydrolysis of the C(=O)-O bond	0.6
CC(=O)OC(CC#N)CS(C)(=O)=O + methane, C → CC(=O)OCCC#N + CCS(C)(=O)=O	exchange of groups with methane	5.0